Enthalpies of isomers of C9H11ClO2, calculated (gas phase, 298.15 K, machine-learned potential, ±0.2 kcal/mol):

isomer: ΔH relative to the lowest isomer listed (kcal/mol)
C#C[C@]1(Cl)CC[C@H](C(=O)OC)C1: 0.0
C#C[C@]1(Cl)CC[C@@H](C(=O)OC)C1: 0.6